**Calculated geometry (gas phase, Å, at the energy minimum)**

40
C12H18BFN4O3S
S -1.44 -3.59 -1.52
F 4.59 1.72 2.39
H -0.78 0.28 1.33
O 0.27 0.71 -1.99
H -1.03 -0.97 -2.16
B 1.86 3.39 -1.68
H -0.94 2.48 0.41
O 2.81 4.37 -1.50
H 0.81 4.11 0.05
H -2.27 -2.73 1.96
C 0.96 3.11 -0.38
N 1.40 1.28 1.26
H 3.62 3.42 0.56
N 2.46 0.87 2.07
H 3.35 4.47 -2.29
C -1.50 -0.29 0.75
H 0.25 -4.12 0.91
H -2.67 -4.67 0.22
H -1.02 3.12 -1.21
H -2.97 -2.19 -0.37
C -0.51 1.10 -1.14
H -0.95 -4.83 1.99
H 1.24 1.94 -2.76
C -0.81 -4.12 1.17
H -2.56 0.92 -0.74
C -1.22 -2.72 1.63
C -1.61 -4.61 -0.03
O 1.80 2.73 -2.85
H -1.29 -5.61 -0.33
C 3.40 1.72 1.84
C -1.07 -1.72 0.50
C -0.43 2.49 -0.55
C -1.93 -2.06 -0.71
H -2.47 -0.27 1.26
C 1.77 2.35 0.60
H -0.62 -2.42 2.49
N 3.06 2.68 0.94
H -0.03 -1.72 0.16
N -1.86 -0.90 -1.59
C -1.68 0.26 -0.70
SMILES: O=C(C[C@H](B(O)O)c1nnc(F)[nH]1)[C@@H]1C[C@H]2CCCS[C@@H]2N1